Calculated vibrations of CN(CCC#N)[N+](=O)[O-], C4H7N3O2 (isolated molecules, harmonic)

Vibrational wavenumbers, cm⁻¹: 47, 93, 110, 161, 173, 189, 330, 366, 385, 427, 565, 618, 629, 787, 817, 844, 936, 1000, 1045, 1056, 1148, 1173, 1249, 1310, 1325, 1354, 1390, 1408, 1464, 1480, 1483, 1497, 1521, 1602, 2299, 3063, 3075, 3096, 3127, 3146, 3157, 3174
Zero-point energy: 323.7 kJ/mol
Entropy at 298.15 K (vibrations below 60 cm^-1 counted as 60): 396.6 J/(mol K)
Rotational constants (GHz): 2.735, 1.200, 1.029